**Bond lengths and angles, computed (isolated molecules, atoms numbered as in the SMILES, hydrogens last)**

C1C[C@@H]2CC[C@H]3CCSC[C@]23C1:

bond: length (Å)
C1-C2: 1.563
C2-C3: 1.514
C3-C4: 1.519
C4-C5: 1.549
C5-C6: 1.533
C6-C7: 1.511
C7-C8: 1.546
C8-S9: 1.831
S9-C10: 1.849
C10-C11: 1.530
C11-C12: 1.540
C12-C1: 1.569
C11-C3: 1.536
C11-C6: 1.551

angle: value (degrees)
C2-C1-C12: 107.5
C1-C2-C3: 99.3
C2-C3-C4: 134.9
C2-C3-C11: 103.4
C4-C3-C11: 106.1
C3-C4-C5: 98.1
C4-C5-C6: 101.7
C5-C6-C7: 124.3
C5-C6-C11: 106.4
C7-C6-C11: 112.8
C6-C7-C8: 107.7
C7-C8-S9: 115.8
C8-S9-C10: 103.8
S9-C10-C11: 108.5

C1C[C@@H]2CC[C@@H]3CCSCC[C@@]23C1:

bond: length (Å)
C1-C2: 1.523
C2-C3: 1.535
C3-C4: 1.532
C4-C5: 1.524
C5-C6: 1.528
C6-C7: 1.523
C7-C8: 1.528
C8-S9: 1.808
S9-C10: 1.809
C10-C11: 1.524
C11-C12: 1.534
C12-C13: 1.544
C13-C1: 1.527
C12-C3: 1.574
C12-C6: 1.550

angle: value (degrees)
C2-C1-C13: 102.1
C1-C2-C3: 104.2
C2-C3-C4: 113.8
C2-C3-C12: 106.0
C4-C3-C12: 106.4
C3-C4-C5: 103.4
C4-C5-C6: 102.8
C5-C6-C7: 112.8
C5-C6-C12: 104.3
C7-C6-C12: 118.6
C6-C7-C8: 115.9
C7-C8-S9: 115.5
C8-S9-C10: 99.2
S9-C10-C11: 116.9